**Conformers of O/N=C/CS[C@@]12CC[C@@H](Cl)N[C@H]1SCNc1ncnnc12, calculated (isolated molecules, atoms numbered as in the SMILES, hydrogens last, machine-learned potential, ±0.4 kJ/mol)**

conformer: shape, ΔE (kJ/mol)
1: H22-O1-N2-C3 -179°; N2-C3-C4-S5 122°; C3-C4-S5-C6 -94°; C4-S5-C6-C7 48°; S5 on C6 axial; C21 on C6 equatorial; Cl10 on C9 equatorial; S13 on C12 equatorial, 0.0
2: H22-O1-N2-C3 -180°; N2-C3-C4-S5 110°; C3-C4-S5-C6 157°; C4-S5-C6-C7 47°; S5 on C6 axial; C21 on C6 equatorial; Cl10 on C9 equatorial; S13 on C12 equatorial, 2.4
3: H22-O1-N2-C3 -179°; N2-C3-C4-S5 111°; C3-C4-S5-C6 98°; C4-S5-C6-C7 65°; S5 on C6 axial; C21 on C6 equatorial; Cl10 on C9 equatorial; S13 on C12 equatorial, 4.1
4: H22-O1-N2-C3 180°; N2-C3-C4-S5 -84°; C3-C4-S5-C6 -68°; C4-S5-C6-C7 67°; S5 on C6 axial; C21 on C6 equatorial; Cl10 on C9 equatorial; S13 on C12 equatorial, 9.1